Conformers (computed, isolated molecules, atoms numbered as in the SMILES, hydrogens last, ±0.4 kJ/mol):

CC[C@@H](C)N1C[C@@H]2CC[C@@](Br)(CO)[C@H]2[C@@H]1C

conformer: shape | energy above the lowest (kJ/mol)
- 1: C1-C2-C3-C4 67°; C2-C3-N5-C6 -59°; C9-C10-C12-O13 -55°; C10-C12-O13-H35 -60° | 0.0
- 2: C1-C2-C3-C4 -179°; C2-C3-N5-C6 -51°; C9-C10-C12-O13 -178°; C10-C12-O13-H35 60° | 3.1
- 3: C1-C2-C3-C4 65°; C2-C3-N5-C6 170°; C9-C10-C12-O13 -178°; C10-C12-O13-H35 59° | 3.9
- 4: C1-C2-C3-C4 -178°; C2-C3-N5-C6 -51°; C9-C10-C12-O13 -55°; C10-C12-O13-H35 -60° | 4.3
- 5: C1-C2-C3-C4 -64°; C2-C3-N5-C6 67°; C9-C10-C12-O13 -55°; C10-C12-O13-H35 -60° | 6.1

CC[C@@H](C)N1C[C@@H]2CC[C@@](Br)(CO)[C@H]2[C@H]1C

- 1: C1-C2-C3-C4 176°; C2-C3-N5-C6 -63°; C9-C10-C12-O13 -54°; C10-C12-O13-H35 -61° | 0.0
- 2: C1-C2-C3-C4 175°; C2-C3-N5-C6 -62°; C9-C10-C12-O13 -172°; C10-C12-O13-H35 57° | 2.9
- 3: C1-C2-C3-C4 71°; C2-C3-N5-C6 72°; C9-C10-C12-O13 -55°; C10-C12-O13-H35 -61° | 6.1
- 4: C1-C2-C3-C4 65°; C2-C3-N5-C6 72°; C9-C10-C12-O13 -172°; C10-C12-O13-H35 57° | 7.7
- 5: C1-C2-C3-C4 -56°; C2-C3-N5-C6 -171°; C9-C10-C12-O13 58°; C10-C12-O13-H35 -174° | 12.2

CC[C@@H](C)N1C[C@@H]2CC[C@](Br)(CO)[C@H]2[C@@H]1C

- 1: C1-C2-C3-C4 69°; C2-C3-N5-C6 -57°; C9-C10-C12-O13 55°; C10-C12-O13-H35 62° | 0.0
- 2: C1-C2-C3-C4 64°; C2-C3-N5-C6 171°; C9-C10-C12-O13 55°; C10-C12-O13-H35 60° | 5.5
- 3: C1-C2-C3-C4 70°; C2-C3-N5-C6 -57°; C9-C10-C12-O13 -61°; C10-C12-O13-H35 177° | 6.6
- 4: C1-C2-C3-C4 67°; C2-C3-N5-C6 70°; C9-C10-C12-O13 54°; C10-C12-O13-H35 61° | 6.8
- 5: C1-C2-C3-C4 -67°; C2-C3-N5-C6 66°; C9-C10-C12-O13 55°; C10-C12-O13-H35 61° | 6.8

O=C(N[C@@H]1CCNC1)c1ccc2ccnnc2c1

- 1: O1-C2-N3-C4 2°; C2-N3-C4-C5 64°; O1-C2-C9-C10 -25° | 0.0
- 2: O1-C2-N3-C4 9°; C2-N3-C4-C5 -162°; O1-C2-C9-C10 16° | 0.2
- 3: O1-C2-N3-C4 -5°; C2-N3-C4-C5 -170°; O1-C2-C9-C10 22° | 1.1
- 4: O1-C2-N3-C4 -8°; C2-N3-C4-C5 -78°; O1-C2-C9-C10 -160° | 1.9
- 5: O1-C2-N3-C4 -6°; C2-N3-C4-C5 -92°; O1-C2-C9-C10 157° | 3.9

CC(=O)c1csc(CO)n1

- 1: C1-C2-C4-C5 180°; S6-C7-C8-O9 163°; C7-C8-O9-H17 22°; hydrogen bond O9-H···N10 2.15 Å | 0.0
- 2: C1-C2-C4-C5 -179°; S6-C7-C8-O9 14°; C7-C8-O9-H17 -168° | 3.2
- 3: C1-C2-C4-C5 -179°; S6-C7-C8-O9 84°; C7-C8-O9-H17 -64° | 8.7
- 4: C1-C2-C4-C5 0°; S6-C7-C8-O9 -178°; C7-C8-O9-H17 -4°; hydrogen bond O9-H···N10 2.07 Å | 12.7
- 5: C1-C2-C4-C5 2°; S6-C7-C8-O9 9°; C7-C8-O9-H17 -173° | 17.5

C=CCBCCCO

- 1: C1-C2-C3-B4 123°; C2-C3-B4-C5 -160°; C3-B4-C5-C6 7°; B4-C5-C6-C7 -176°; C5-C6-C7-O8 63° | 0.0
- 2: C1-C2-C3-B4 -97°; C2-C3-B4-C5 108°; C3-B4-C5-C6 -173°; B4-C5-C6-C7 -68°; C5-C6-C7-O8 -61° | 1.0
- 3: C1-C2-C3-B4 116°; C2-C3-B4-C5 4°; C3-B4-C5-C6 -175°; B4-C5-C6-C7 -179°; C5-C6-C7-O8 -178° | 1.6